## Calculated deprotonation enthalpy by substituent (isolated molecules, 298.15 K, ±0.02 eV)

substituent: molecule, product, deprotonation enthalpy (eV)
acetoxy: CCc1cc2cccc(OC(C)=O)c2[nH]1, CCc1cc2cccc(OC(C)=O)c2[n-]1, 14.848
trifluoromethyl: CCc1cc2cccc(C(F)(F)F)c2[nH]1, CCc1cc2cccc(C(F)(F)F)c2[n-]1, 14.855
amino: CCc1cc2cccc(N)c2[nH]1, CCc1cc2cccc(N)c2[n-]1, 15.025
methyl: CCc1cc2cccc(C)c2[nH]1, CCc1cc2cccc(C)c2[n-]1, 15.131
H: CCc1cc2ccccc2[nH]1, CCc1cc2ccccc2[n-]1, 15.137